# Reaction enthalpies from bond strengths (calculated, isolated molecules, 298.15 K, bond dissociation enthalpies in kJ/mol, from a machine-learned potential, ±2 kJ/mol)

CSC(=Cc1ccc(C#N)cc1)C1CC1 + C -> CSC(=Cc1ccc(C)cc1)C1CC1 + C#N: ΔH 46.5 kJ/mol
  broken: C-C in CSC(=Cc1ccc(C#N)cc1)C1CC1 563.6, C-H in C 438.0
  formed: C-C in CSC(=Cc1ccc(C)cc1)C1CC1 426.8, C-H in C#N 528.3

CCC(=O)C(O)S + Cl -> O=C(CCl)C(O)S + C: ΔH 34.4 kJ/mol
  broken: C-C in CCC(=O)C(O)S 352.7, Cl-H in Cl 431.1
  formed: C-Cl in O=C(CCl)C(O)S 311.4, C-H in C 438.0